Bond strengths of C(C=CC1CO1)=CC1CC1 (calculated, gas phase, 298.15 K, from a machine-learned potential, ±0.02 eV)

| bond | radicals formed | bond dissociation enthalpy (eV) |
| --- | --- | --- |
| C-C | [CH]=CC1CC1 + [CH]=CC1CO1 | 5.124 |
| C-C | [CH]=CC=CC1CC1 + [CH]1CO1 | 4.788 |
| C-C | [CH]=CC=CC1CO1 + [CH]1CC1 | 4.877 |
| C-H | [C](=CC1CC1)C=CC1CO1 + hydrogen atom, [H] | 4.412 |
| C-H | [C](=CC1CO1)C=CC1CC1 + hydrogen atom, [H] | 4.384 |
| C-H | [C](=CC=CC1CC1)C1CO1 + hydrogen atom, [H] | 4.774 |
| C-H | C(C=CC1CC1)=C[C]1CO1 + hydrogen atom, [H] | 3.854 |
| C-H | [CH]1OC1C=CC=CC1CC1 + hydrogen atom, [H] | 4.495 |
| C-H | [C](=CC=CC1CO1)C1CC1 + hydrogen atom, [H] | 4.721 |
| C-H | C(C=CC1CO1)=C[C]1CC1 + hydrogen atom, [H] | 3.887 |
| C-H | [CH]1CC1C=CC=CC1CO1 + hydrogen atom, [H] | 4.700 |